**Tautomers, computed (gas phase, 298.15 K, ±0.014 eV)**

tautomer A: tautomer B | ΔH (A to B) (eV) | ΔG (A to B) (eV) | B at equilibrium (%)
COOC(=O)CCN: COOC(O)=CCN | 0.890 | 0.900 | <1
COOC(=O)CF: COOC(O)=CF | 0.924 | 0.928 | <1
COOC(=O)CN: COOC(O)C=N | 0.695 | 0.736 | <1
COOC(=O)CN: COOC(O)=CN | 1.067 | 1.060 | <1
COOC(=O)COC(F)(F)F: COOC(O)=COC(F)(F)F | 0.954 | 0.942 | <1
COOC(=O)CS: COOC(O)C=S | 0.976 | 0.995 | <1
COOC(=O)CS: COOC(O)=CS | 0.834 | 0.841 | <1
COOC(=O)CS(C)=O: COOC(O)=CS(C)=O | 0.655 | 0.675 | <1